**Calculated bond strengths of C=CC=C(C=O)CCO (isolated molecules, 298.15 K, ±0.5 kcal/mol)**

bond,radicals formed,bond dissociation enthalpy (kcal/mol)
C-C,[CH]=C + [CH]=C(C=O)CCO,118.3
C-C,C=CC=[C]CCO + [CH]=O,97.0
C-C,C=CC=[C]C=O + [CH2]CO,105.8
C-C,[CH2]C(C=O)=CC=C + [CH2]O,71.5
C-O,[CH2]CC(C=O)=CC=C + [OH],96.0
C-H,[CH]=CC=C(C=O)CCO + [H],111.9
C-H,C=[C]C=C(C=O)CCO + [H],97.7
C-H,C=C[C]=C(C=O)CCO + [H],103.1
C-H,C=CC=C([C]=O)CCO + [H],91.1
C-H,C=CC=C([CH]CO)C=O + [H],86.5
C-H,C=CC=C(C=O)C[CH]O + [H],93.3
O-H,C=CC=C(C=O)CC[O] + [H],105.3